Computed geometry (isolated molecules, Å, at the energy minimum)

22
C10H7F3N2
C 2.02 1.10 2.49
C 1.44 0.14 1.68
H 0.52 3.85 1.20
H -0.50 2.12 -0.25
C 0.53 0.50 0.69
N -0.71 -2.36 -1.18
H 0.70 -2.53 0.42
C -1.33 -1.29 -1.73
C 0.09 -1.87 -0.18
H -0.82 -3.32 -1.46
C -0.09 -0.51 -0.18
N -0.99 -0.16 -1.16
F -1.89 -0.77 -3.95
C 0.20 1.85 0.52
C -2.30 -1.42 -2.86
C 0.78 2.81 1.34
H 2.14 3.20 2.96
F -2.42 -2.72 -3.19
H 2.73 0.81 3.26
H 1.71 -0.90 1.82
F -3.51 -0.97 -2.55
C 1.69 2.44 2.33

Structure: FC(F)(F)c1nc(-c2ccccc2)c[nH]1

48
C16H27NS4
H -4.76 1.72 2.77
S -6.32 0.37 1.60
H 4.89 1.38 -1.35
H -3.00 1.34 1.04
H 3.65 -2.48 -1.53
H 4.12 -1.40 -3.70
H 1.21 0.28 -0.94
H 5.49 -0.54 -2.98
C -1.94 0.17 -0.41
H -1.09 0.73 2.24
C 1.78 0.71 -0.12
C 2.85 1.65 -0.65
N 3.54 0.04 -2.33
S 0.66 1.61 0.97
C -5.61 1.36 0.26
H -4.12 1.46 -1.25
S 2.68 -0.66 0.70
H -0.27 -1.17 -0.00
H 5.17 -2.11 0.40
C -0.36 0.25 1.59
H -5.64 0.64 3.85
C -3.20 0.47 0.41
H 3.21 2.30 0.15
S -3.72 -0.45 3.04
C 5.14 -1.39 -0.41
H -4.71 -0.17 -0.97
H -6.43 1.50 -0.44
H 2.45 2.29 -1.44
H -1.47 1.08 -0.80
C -5.12 0.70 2.90
C 3.99 0.78 -1.15
C -2.03 -1.57 1.21
H 4.83 0.38 0.77
H 5.32 -2.81 -2.02
H -5.36 2.34 0.66
C 4.50 -0.97 -2.77
C -1.04 -0.62 0.54
C 4.63 -2.03 -1.70
C -3.36 -0.79 1.30
H -1.68 -1.92 2.18
H -2.18 -2.45 0.58
C 4.30 -0.18 0.00
H -4.18 -1.39 0.93
C -4.41 0.75 -0.47
H 3.35 0.70 -3.07
H 0.27 -0.37 2.23
H 6.16 -1.04 -0.57
H -2.20 -0.47 -1.26

Structure: C1CN[C@H]2C[C@H](SC[C@@H]3C[C@H]4CCSCS[C@@H]4C3)S[C@H]2C1